Enthalpies of isomers of C5H5NO5, computed (isolated molecules, 298.15 K, from a machine-learned potential, ±0.9 kJ/mol)

isomer,relative enthalpy (kJ/mol)
O=C[C@H]1C[C@@H]([N+](=O)[O-])C(=O)O1,0.0
O=C[C@H]1C[C@H]([N+](=O)[O-])C(=O)O1,3.2